Reaction thermochemistry, calculated (isolated molecules, 298.15 K, machine-learned potential, ±0.04 eV):

reaction: reaction enthalpy (eV)
- CC(C)(C)c1[nH]c2c(S)cccc2c1Cl + Cl (hydrogen chloride) = CC(C)(C)c1cc2cccc(S)c2[nH]1 + ClCl (chlorine): 1.166
- CC(C)(C)c1cc2c([N+](=O)[O-])ccc(S)c2[nH]1 + O (water) = CC(C)(C)c1cc2cccc(S)c2[nH]1 + O[N+](=O)[O-] (nitric acid): 1.359
- CC (ethane) + CC(C)c1cc2ccccc2[nH]1 = CC(C)(C)c1cc2ccccc2[nH]1 + C (methane): -0.223
- CC(C)(C)c1cc2c(Cl)cccc2[nH]1 + Cl (hydrogen chloride) = CC(C)(C)c1cc2ccccc2[nH]1 + ClCl (chlorine): 1.328